**Bond lengths and angles, calculated (isolated molecules, atoms numbered as in the SMILES, hydrogens last)**

**CS[C@H]1[C@H](SC)C1(NO)OC(=O)[C@H]1C[C@](N)(CN(C)C)S[C@@H]1C**

bond	length (Å)
C1-S2	1.804
S2-C3	1.770
C3-C4	1.515
C4-S5	1.771
S5-C6	1.806
C4-C7	1.501
C7-N8	1.416
N8-O9	1.439
C7-O10	1.402
O10-C11	1.356
C11=O12	1.201
C11-C13	1.506
C13-C14	1.526
C14-C15	1.522
C15-N16	1.444
C15-C17	1.538
C17-N18	1.454
N18-C19	1.454
N18-C20	1.455
C15-S21	1.866
S21-C22	1.832
C22-C23	1.517
C7-C3	1.505
C22-C13	1.525

angle	value (degrees)
C1-S2-C3	99.0
S2-C3-C4	118.0
S2-C3-C7	121.8
C4-C3-C7	59.6
C3-C4-S5	118.8
C3-C4-C7	59.9
S5-C4-C7	121.9
C4-S5-C6	99.0
C4-C7-N8	120.2
C4-C7-O10	117.9
C4-C7-C3	60.5
N8-C7-O10	113.1
N8-C7-C3	120.6
O10-C7-C3	115.0

**CC(=O)Nc1coc(C(C)=O)n1**

bond	length (Å)
C1-C2	1.506
C2=O3	1.215
C2-N4	1.368
N4-C5	1.385
C5:C6	1.360
C6:O7	1.366
O7:C8	1.340
C8-C9	1.484
C9-C10	1.501
C9=O11	1.210
C8:N12	1.302
N12:C5	1.375

angle	value (degrees)
C1-C2-O3	123.1
C1-C2-N4	115.5
O3-C2-N4	121.5
C2-N4-C5	123.3
N4-C5-C6	131.3
N4-C5-N12	119.0
C6-C5-N12	109.7
C5-C6-O7	106.9
C6-O7-C8	105.1
O7-C8-C9	119.0
O7-C8-N12	114.4
C9-C8-N12	126.6
C8-C9-C10	115.7
C8-C9-O11	120.3

**CSc1cccc(OCF)c1**

bond	length (Å)
C1-S2	1.795
S2-C3	1.757
C3:C4	1.401
C4:C5	1.382
C5:C6	1.396
C6:C7	1.386
C7-O8	1.377
O8-C9	1.377
C9-F10	1.378
C7:C11	1.393
C11:C3	1.389

angle	value (degrees)
C1-S2-C3	102.6
S2-C3-C4	116.5
S2-C3-C11	123.9
C4-C3-C11	119.6
C3-C4-C5	119.8
C4-C5-C6	121.3
C5-C6-C7	118.2
C6-C7-O8	123.7
C6-C7-C11	121.5
O8-C7-C11	114.8
C7-O8-C9	117.2
O8-C9-F10	111.0
C7-C11-C3	119.7

**O=[N+]([O-])[C@H]1CCC[C@H]1C1CC1**

bond	length (Å)
O1=N2	1.224
N2-O3	1.221
N2-C4	1.500
C4-C5	1.523
C5-C6	1.547
C6-C7	1.539
C7-C8	1.531
C8-C9	1.500
C9-C10	1.502
C10-C11	1.505
C8-C4	1.538
C11-C9	1.500

angle	value (degrees)
O1-N2-O3	124.9
O1-N2-C4	117.8
O3-N2-C4	117.3
N2-C4-C5	111.2
N2-C4-C8	108.9
C5-C4-C8	104.3
C4-C5-C6	106.6
C5-C6-C7	106.2
C6-C7-C8	105.5
C7-C8-C9	115.3
C7-C8-C4	103.8
C9-C8-C4	115.6
C8-C9-C10	118.9
C8-C9-C11	119.5

**C#C[C@H](CO)OP(=O)(O)O**

bond	length (Å)
C1#C2	1.204
C2-C3	1.459
C3-C4	1.526
C4-O5	1.417
C3-O6	1.435
O6-P7	1.592
P7=O8	1.457
P7-O9	1.566
P7-O10	1.576

angle	value (degrees)
C1-C2-C3	177.3
C2-C3-C4	110.3
C2-C3-O6	108.7
C4-C3-O6	110.1
C3-C4-O5	111.9
C3-O6-P7	118.2
O6-P7-O8	112.8
O6-P7-O9	104.3
O6-P7-O10	104.8
O8-P7-O9	114.3
O8-P7-O10	117.4
O9-P7-O10	101.7

**NS(=O)(=O)C(F)(F)[C@]12C[C@H](CCO)CCO[C@H]1[C@H](/C=N\O)C2**

bond	length (Å)
N1-S2	1.610
S2=O3	1.419
S2=O4	1.427
S2-C5	1.857
C5-F6	1.359
C5-F7	1.349
C5-C8	1.520
C8-C9	1.539
C9-C10	1.529
C10-C11	1.540
C11-C12	1.525
C12-O13	1.420
C10-C14	1.533
C14-C15	1.513
C15-O16	1.429
O16-C17	1.394
C17-C18	1.544
C18-C19	1.484
C19=N20	1.277
N20-O21	1.404
C18-C22	1.547
C17-C8	1.559
C22-C8	1.558

angle	value (degrees)
N1-S2-O3	108.2
N1-S2-O4	107.2
N1-S2-C5	105.4
O3-S2-O4	122.1
O3-S2-C5	105.3
O4-S2-C5	107.5
S2-C5-F6	104.4
S2-C5-F7	106.4
S2-C5-C8	116.6
F6-C5-F7	106.9
F6-C5-C8	110.9
F7-C5-C8	110.9
C5-C8-C9	108.9
C5-C8-C17	113.5